**Reaction thermochemistry (computed, isolated molecules, 298.15 K, from a machine-learned potential, ±0.05 eV)**

reaction	type	reaction enthalpy (eV)	ΔG (eV)
CC(=O)N(C)c1nocc1SC1c2nc(C(C)(C)C)sc2CCC1Cl + hydrogen chloride (Cl) ⇌ CC(=O)N(C)c1nocc1SC1CCCc2sc(C(C)(C)C)nc21 + chlorine (ClCl)	reverse of the chlorination of a saturated carbon	1.328	1.292
CC(=O)N(C)c1nocc1SC1CCCc2sc(C)nc21 + isobutane (CC(C)C) ⇌ CC(=O)N(C)c1nocc1SC1CCCc2sc(C(C)(C)C)nc21 + methane (C)	reverse of the exchange of groups with methane	-0.241	-0.115
acetic acid (CC(=O)O) + CNc1nocc1SC1CCCc2sc(C(C)(C)C)nc21 ⇌ CC(=O)N(C)c1nocc1SC1CCCc2sc(C(C)(C)C)nc21 + water (O)	reverse of the hydrolysis of the C(=O)-N bond	0.112	0.229
CC(=O)N(C)c1noc(Cl)c1SC1CCCc2sc(C(C)(C)C)nc21 + hydrogen chloride (Cl) ⇌ CC(=O)N(C)c1nocc1SC1CCCc2sc(C(C)(C)C)nc21 + chlorine (ClCl)	reverse of the chlorination of the aromatic ring	1.222	1.172